Computed geometry and vibrations (isolated molecules, Å, at the energy minimum):

OCNN[C@H]1CC[C@H]2[C@@H]3CCC[C@H]3[C@H](OC(F)(F)F)N[C@@H]21, C13H22F3N3O2:

43
OCNN[C@H]1CC[C@H]2[C@@H]3CCC[C@H]3[C@H](OC(F)(F)F)N[C@@H]21
C -0.403 -4.082 -0.873
H 2.226 2.021 -2.321
C 0.658 1.942 -0.809
H -2.403 -3.635 -0.036
C 0.160 0.634 -0.216
H 1.571 -3.348 -1.547
H -1.801 0.754 -0.743
F -4.815 -0.677 1.926
H 0.848 -1.904 0.278
H 0.166 -4.812 -0.301
H 0.707 0.467 0.721
H -0.296 3.344 0.287
H 0.717 2.546 2.005
C 2.110 0.024 -1.403
O -3.031 -0.810 0.724
H 2.551 -0.347 -2.326
C -1.604 -0.750 0.574
H 2.819 4.245 0.956
O 1.233 5.147 1.923
H 2.541 3.809 2.663
H -1.078 -3.403 1.093
H 0.112 -0.256 -2.161
C 2.063 4.021 1.709
H -1.723 -1.673 -1.324
H 2.707 -0.365 -0.575
H 0.222 -2.824 -2.548
C -1.187 -1.846 -0.382
H -1.125 -0.902 1.545
C -3.494 -0.670 1.971
F -3.097 0.458 2.560
H 0.928 5.430 1.058
C 0.531 -3.027 -1.520
H -0.950 -4.633 -1.636
H -0.000 2.212 -1.642
N 0.666 3.105 0.069
F -3.101 -1.673 2.771
C 0.656 -0.408 -1.218
C 2.057 1.573 -1.344
N -1.260 0.583 0.101
C 0.317 -1.775 -0.677
C -1.373 -3.296 0.047
N 1.369 2.837 1.284
H 2.809 1.966 -0.664

Vibrational wavenumbers, cm⁻¹: 23, 26, 42, 52, 59, 72, 78, 121, 130, 141, 163, 174, 199, 223, 258, 293, 301, 350, 380, 402, 422, 445, 465, 470, 500, 539, 565, 571, 590, 629, 636, 653, 678, 684, 697, 773, 780, 791, 846, 875, 897, 903, 912, 916, 935, 968, 979, 989, 1000, 1018, 1038, 1047, 1065, 1071, 1095, 1105, 1112, 1132, 1137, 1147, 1155, 1168, 1178, 1191, 1193, 1197, 1202, 1223, 1240, 1250, 1264, 1269, 1277, 1282, 1282, 1301, 1314, 1317, 1321, 1324, 1329, 1334, 1346, 1355, 1360, 1382, 1391, 1399, 1417, 1422, 1430, 1434, 1481, 1486, 1488, 1494, 1502, 1502, 1512, 1522, 1538, 2967, 2977, 2998, 3006, 3024, 3039, 3043, 3044, 3050, 3059, 3068, 3074, 3095, 3102, 3109, 3122, 3127, 3131, 3467, 3472, 3488, 3828
Zero-point energy: 230.1 kcal/mol
Entropy at 298.15 K (vibrations below 60 cm^-1 counted as 60): 608.6 J/(mol K)
Rotational constants (GHz): 0.351, 0.210, 0.142

FC(F)[C@H]1OC[C@H]2CCCC[C@H]21, C9H14F2O:

26
FC(F)[C@H]1OC[C@H]2CCCC[C@H]21
H 0.749 1.735 -2.337
C 0.336 1.217 -0.288
H 0.685 -0.737 -2.366
H -1.432 -1.941 -1.886
O 1.686 0.200 1.373
H -0.944 1.797 -1.898
H 0.198 1.187 2.432
H 2.064 -0.076 -0.631
C -0.733 -1.073 -0.041
H -0.615 -0.108 -3.357
H -2.211 -0.426 -1.465
F 0.865 -0.748 3.893
C -0.257 -0.183 -2.330
C -0.027 1.217 -1.769
C 1.743 0.723 0.040
C 0.123 -0.893 2.769
H 2.481 1.523 0.004
H 0.218 -1.615 -0.060
H 0.242 2.236 0.097
C -1.251 -0.951 -1.468
C 0.347 0.275 1.843
C -0.527 0.303 0.594
H -1.497 0.756 0.805
H 0.367 -1.854 2.324
F -1.185 -0.906 3.153
H -1.423 -1.658 0.569

Vibrational wavenumbers, cm⁻¹: 71, 90, 127, 134, 185, 242, 296, 310, 348, 407, 436, 467, 516, 574, 606, 625, 768, 793, 830, 874, 877, 928, 954, 962, 997, 1018, 1051, 1068, 1083, 1106, 1119, 1126, 1139, 1165, 1176, 1187, 1222, 1230, 1263, 1285, 1312, 1322, 1333, 1345, 1354, 1358, 1375, 1385, 1390, 1393, 1410, 1419, 1472, 1490, 1496, 1500, 1510, 1539, 3007, 3018, 3023, 3025, 3030, 3038, 3042, 3068, 3072, 3080, 3084, 3087, 3092, 3122
Zero-point energy: 141.3 kcal/mol
Entropy at 298.15 K (vibrations below 60 cm^-1 counted as 60): 421.7 J/(mol K)
Rotational constants (GHz): 1.791, 0.637, 0.528

FC(F)[C@H]1OC[C@@H]2CCCC[C@H]21, C9H14F2O:

26
FC(F)[C@H]1OC[C@@H]2CCCC[C@H]21
C -1.227 1.155 -0.980
C 1.204 -1.584 -0.215
H 1.651 -2.477 1.706
H 1.180 0.156 -2.815
H 0.107 -1.060 3.047
H -0.127 -1.026 -2.584
H -0.747 -1.946 1.798
H 0.526 -2.392 -0.509
C -0.699 0.028 -0.096
H 1.350 0.537 -0.436
C 1.305 -1.520 1.312
C -0.920 2.571 -0.538
F 0.384 2.723 -0.184
O -0.614 0.966 -2.255
H -1.135 3.292 -1.326
H -2.312 1.105 -1.096
H 2.180 -1.806 -0.649
H 0.050 1.000 1.671
C 0.662 -0.262 -0.722
F -1.669 2.882 0.554
H -1.335 -0.841 -0.310
H -1.578 0.366 1.857
H 2.059 -0.776 1.581
C 0.332 -0.113 -2.191
C -0.602 0.164 1.413
C -0.025 -1.141 1.968

Vibrational wavenumbers, cm⁻¹: 74, 101, 121, 169, 201, 239, 316, 320, 332, 398, 420, 474, 492, 541, 591, 670, 792, 810, 844, 856, 889, 908, 958, 960, 973, 996, 1068, 1074, 1082, 1093, 1113, 1118, 1141, 1170, 1181, 1197, 1223, 1246, 1269, 1291, 1309, 1328, 1330, 1340, 1363, 1370, 1376, 1382, 1392, 1401, 1422, 1432, 1440, 1491, 1493, 1498, 1508, 1529, 2991, 3011, 3017, 3019, 3027, 3047, 3050, 3054, 3075, 3080, 3084, 3100, 3108, 3111
Zero-point energy: 141.4 kcal/mol
Entropy at 298.15 K (vibrations below 60 cm^-1 counted as 60): 418.2 J/(mol K)
Rotational constants (GHz): 1.400, 0.790, 0.607

NCc1ccnc(CC(=O)c2ccccc2)c1, C14H14N2O:

31
NCc1ccnc(CC(=O)c2ccccc2)c1
H -0.977 -1.507 3.584
C 0.549 -0.948 2.199
H -2.094 2.878 -3.948
H 0.494 2.457 1.663
H 2.172 -0.688 0.802
O -0.977 0.780 2.707
C 1.329 0.859 -2.242
C 0.542 1.312 -0.149
C 0.824 1.476 1.325
H -3.338 1.890 -4.291
H -0.071 0.870 -3.876
C 1.652 -1.374 1.456
H -0.216 -3.870 3.745
C 0.073 0.997 -2.813
H -2.869 0.451 -2.524
C 2.072 -2.698 1.535
C -0.755 1.473 -0.634
C -1.006 1.310 -1.990
N -2.403 1.915 -3.910
C 0.303 -3.172 3.103
N 1.578 1.005 -0.936
H 1.896 1.382 1.483
H 1.734 -4.622 2.420
H 2.184 0.617 -2.858
C 0.049 0.456 2.140
C 1.402 -3.595 2.358
H 2.921 -3.026 0.953
H -1.553 1.724 0.053
C -2.406 1.440 -2.532
H -2.985 2.064 -1.843
C -0.124 -1.856 3.020

Vibrational wavenumbers, cm⁻¹: 15, 36, 41, 55, 84, 148, 162, 167, 228, 239, 265, 319, 377, 409, 423, 430, 450, 477, 517, 545, 610, 623, 624, 701, 713, 739, 766, 771, 827, 846, 869, 871, 914, 934, 951, 968, 996, 1002, 1004, 1012, 1015, 1017, 1039, 1058, 1089, 1105, 1118, 1162, 1175, 1180, 1187, 1204, 1262, 1271, 1306, 1307, 1319, 1333, 1346, 1361, 1412, 1453, 1481, 1485, 1507, 1518, 1532, 1609, 1629, 1648, 1652, 1663, 1732, 3001, 3060, 3077, 3141, 3172, 3174, 3182, 3191, 3198, 3206, 3212, 3218, 3509, 3599
Zero-point energy: 159.0 kcal/mol
Entropy at 298.15 K (vibrations below 60 cm^-1 counted as 60): 513.9 J/(mol K)
Rotational constants (GHz): 0.870, 0.252, 0.237